Geometry and vibrations, computed (isolated molecules, Å, at the energy minimum)

**CC(=O)c1snnc1[C@@H](C)[C@@H]1CC[C@@H]2CNC[C@H]2S1, C13H19N3OS2**

38
CC(=O)c1snnc1[C@@H](C)[C@@H]1CC[C@@H]2CNC[C@H]2S1
H 3.1777 -0.9034 -0.1152
C -3.0861 0.5405 -0.4920
C -2.0983 -1.2924 0.8639
C 0.0345 2.3722 -0.9088
N -3.1518 -1.2663 1.7328
H -0.3916 1.7494 -1.7017
C -1.0146 0.9314 0.9546
H -3.6669 -0.2259 -1.0032
H -0.4019 2.9681 1.1058
H -1.5683 1.0368 1.8909
H 3.3882 0.5642 0.8484
N -3.2963 -2.3358 2.4371
H 1.8459 2.5132 0.2168
C -1.7938 -0.0627 0.0612
C -0.1448 -2.8246 0.1674
C 2.9468 0.1597 -0.0658
C -0.8448 2.3255 0.3424
C 1.4345 1.8901 -0.5850
C -1.3763 -2.4663 0.9223
H 1.9617 1.4702 -2.6349
H -1.1637 -0.3645 -0.7729
H -2.8668 1.3293 -1.2087
S 0.5988 0.2432 1.4759
H -3.7020 0.9493 0.3074
N 3.4779 0.8726 -1.2452
H 2.8908 2.7995 -1.9307
H 0.0596 3.3953 -1.2889
C 2.4487 1.8254 -1.7214
O 0.0471 -2.3922 -0.9499
S -2.1011 -3.4568 2.0913
H 1.2157 -3.2154 1.7487
H 0.3485 -4.6432 1.1931
H 1.6526 -3.9626 0.1875
H -1.8320 2.7328 0.1221
H 0.9837 -0.1937 -0.8413
C 0.8364 -3.7250 0.8623
C 1.4542 0.4508 -0.0936
H 3.6979 0.2109 -1.9729

Frequencies (harmonic, cm-1): 29, 42, 60, 72, 81, 95, 120, 136, 145, 153, 203, 217, 227, 249, 272, 309, 321, 347, 370, 374, 393, 425, 442, 480, 503, 526, 565, 588, 602, 618, 651, 687, 725, 750, 754, 803, 824, 860, 896, 910, 934, 944, 954, 973, 984, 1007, 1034, 1046, 1064, 1073, 1089, 1093, 1097, 1111, 1122, 1134, 1159, 1186, 1206, 1223, 1227, 1244, 1273, 1285, 1289, 1292, 1319, 1331, 1350, 1352, 1358, 1362, 1375, 1386, 1389, 1397, 1412, 1418, 1450, 1468, 1484, 1486, 1496, 1503, 1514, 1518, 1528, 1540, 1746, 3007, 3014, 3022, 3027, 3039, 3041, 3045, 3047, 3053, 3072, 3077, 3090, 3098, 3108, 3112, 3125, 3135, 3163, 3573
Zero-point energy: 8.548 eV
Entropy at 298.15 K (vibrations below 60 cm^-1 counted as 60): 582.1 J/(mol K)
Rotational constants (GHz): 0.556, 0.245, 0.196

**CC(=O)c1snnc1[C@@H](C)[C@@H]1CC[C@H]2CNC[C@@H]2S1, C13H19N3OS2**

38
CC(=O)c1snnc1[C@@H](C)[C@@H]1CC[C@H]2CNC[C@@H]2S1
H -1.3092 -3.6008 -0.0154
H -3.8135 1.2236 -0.1516
H -1.9822 -1.6834 -1.4774
H 3.2167 4.5666 -1.3508
S -0.6398 0.5550 -0.2988
C 1.8794 -0.1724 0.3856
C -2.2022 -0.2509 0.0686
H 0.8674 -2.7259 0.6801
C 0.1963 -2.0695 0.1242
H 2.6674 -1.1185 2.1710
C 2.8930 -1.0641 1.1063
H 2.0985 -0.1777 -0.6813
C 2.3861 2.3654 0.1704
C -3.4260 0.3247 -0.6272
N -4.4186 -0.7675 -0.5851
H 2.8975 -2.0694 0.6922
S 2.3070 3.6838 1.2374
O 3.1301 1.5055 -1.8869
H -1.4791 -2.5628 1.3918
H -3.9188 -2.3504 0.7669
H 3.8943 -0.6519 0.9900
C -1.2379 -2.5655 0.3238
C 2.7519 2.4764 -1.2673
H 2.9577 3.7862 -2.9305
C 0.4276 -0.6347 0.5908
C 2.0264 1.2377 0.8787
C -3.7135 -2.0288 -0.2589
H 1.5826 4.1598 -1.8588
H -3.1794 0.5675 -1.6635
C 2.6223 3.8345 -1.8998
H 0.4688 -2.1425 -0.9325
H -5.1133 -0.5691 0.1176
N 1.8494 2.7290 2.5340
H 0.1836 -0.5492 1.6542
N 1.7394 1.4930 2.1907
H -2.3539 -0.2304 1.1534
C -2.2333 -1.6937 -0.4115
H -4.0225 -2.8295 -0.9305

Frequencies (harmonic, cm-1): 16, 30, 38, 47, 68, 90, 131, 137, 140, 149, 174, 197, 225, 242, 260, 283, 308, 315, 355, 387, 395, 405, 439, 470, 495, 527, 567, 576, 604, 618, 650, 695, 716, 747, 757, 804, 822, 866, 911, 925, 932, 948, 962, 980, 997, 1016, 1038, 1045, 1061, 1071, 1078, 1090, 1104, 1106, 1132, 1149, 1155, 1168, 1203, 1213, 1233, 1248, 1266, 1282, 1291, 1299, 1312, 1334, 1346, 1354, 1361, 1363, 1366, 1384, 1390, 1400, 1410, 1416, 1449, 1470, 1481, 1485, 1494, 1502, 1512, 1519, 1528, 1544, 1748, 3007, 3009, 3012, 3024, 3027, 3033, 3034, 3041, 3044, 3070, 3077, 3084, 3098, 3106, 3112, 3122, 3136, 3167, 3573
Zero-point energy: 8.530 eV
Entropy at 298.15 K (vibrations below 60 cm^-1 counted as 60): 591.2 J/(mol K)
Rotational constants (GHz): 0.559, 0.185, 0.174

**CC(=O)c1snnc1[C@@H](C)[C@H]1CC[C@@H]2CNC[C@@H]2S1, C13H19N3OS2**

38
CC(=O)c1snnc1[C@@H](C)[C@H]1CC[C@@H]2CNC[C@@H]2S1
H -3.0876 4.4990 -0.3094
H 2.2989 -1.4507 3.4348
H -0.6165 -1.7032 -1.5270
H 0.6960 -0.3251 2.0499
H 0.6027 0.1997 -2.0833
O -1.0607 2.4804 0.8331
N 3.0282 -2.6958 1.9326
C 0.7175 -0.0846 -1.0359
N -2.5565 1.2177 -3.5147
C -2.9194 -1.2452 -0.2095
C 1.9070 -2.0671 2.6224
H 0.6145 0.8296 -0.4435
C 2.0962 -0.6796 -0.7843
H -1.5713 0.2327 0.5985
H 2.1357 -1.6992 -1.1756
H 2.8584 -0.1034 -1.3109
H 4.3133 -1.0702 1.7004
H -3.1010 -1.7597 -1.1522
H 2.6522 -3.4082 1.3176
N -2.3397 0.2842 -2.6538
H 2.6408 0.3490 0.9984
C 3.5786 -1.6162 1.1071
S -2.3761 2.7340 -2.8314
C 2.4095 -0.6793 0.7083
H -1.5511 4.8721 -1.0792
H -3.8220 -0.6969 0.0590
S 0.0428 -2.1802 0.6734
H -1.6738 4.9068 0.6961
H 4.0913 -2.0283 0.2389
H -2.7204 -1.9826 0.5653
C -1.6241 2.9501 -0.1336
C -1.9647 2.1033 -1.3077
C 1.2276 -1.1557 1.5878
C -0.4246 -1.0461 -0.6755
C -1.7298 -0.2978 -0.3390
C -2.0066 4.4035 -0.2058
C -2.0040 0.7250 -1.4030
H 1.2388 -2.8117 3.0515

Frequencies (harmonic, cm-1): 22, 31, 40, 50, 55, 81, 135, 142, 144, 166, 205, 221, 230, 253, 264, 285, 319, 338, 356, 382, 414, 427, 450, 484, 529, 546, 574, 605, 632, 649, 674, 702, 722, 759, 775, 803, 822, 855, 882, 925, 931, 952, 957, 966, 985, 1007, 1024, 1031, 1045, 1053, 1059, 1073, 1091, 1111, 1128, 1134, 1153, 1188, 1212, 1218, 1234, 1246, 1265, 1278, 1288, 1309, 1324, 1328, 1332, 1339, 1342, 1348, 1368, 1377, 1380, 1393, 1400, 1408, 1470, 1480, 1485, 1492, 1496, 1500, 1503, 1508, 1510, 1533, 1742, 3022, 3027, 3033, 3037, 3042, 3042, 3046, 3048, 3077, 3079, 3083, 3101, 3102, 3110, 3113, 3121, 3134, 3166, 3507
Zero-point energy: 8.544 eV
Entropy at 298.15 K (vibrations below 60 cm^-1 counted as 60): 585.8 J/(mol K)
Rotational constants (GHz): 0.632, 0.181, 0.169

**CC(=O)c1snnc1Cl, C4H3ClN2OS**

12
CC(=O)c1snnc1Cl
O 0.5998 -2.2017 -0.1136
C 0.5907 -0.9879 -0.1398
H 2.6201 -0.8590 -0.7046
N -3.0126 0.1316 0.8003
H 1.5990 0.4564 -1.3488
C 1.8031 -0.1788 -0.4876
Cl -0.0954 2.4044 0.0102
S -2.0606 -1.2124 0.5602
N -2.3651 1.2351 0.6202
C -0.6831 -0.2941 0.1875
H 2.0677 0.4797 0.3390
C -1.0638 1.0267 0.2770

Frequencies (harmonic, cm-1): 51, 145, 165, 202, 237, 269, 328, 454, 489, 498, 607, 612, 664, 689, 834, 933, 996, 1048, 1071, 1203, 1273, 1316, 1406, 1467, 1481, 1502, 1734, 3052, 3126, 3170
Zero-point energy: 1.923 eV
Entropy at 298.15 K (vibrations below 60 cm^-1 counted as 60): 384.6 J/(mol K)
Rotational constants (GHz): 1.411, 1.354, 0.694